Conformers (calculated, isolated molecules, atoms numbered as in the SMILES, hydrogens last, ±0.4 kJ/mol)

O=S(=O)(N[C@@H]1C[C@H]2SCCCN[C@@H]12)c1nnsn1:

conformer: shape, relative energy (kJ/mol)
1: O1-S2-N4-C5 -177°; S2-N4-C5-C6 -167°; O1-S2-C14-N15 -119°, 0.00
2: O1-S2-N4-C5 -46°; S2-N4-C5-C6 87°; O1-S2-C14-N15 167°, 2.13
3: O1-S2-N4-C5 -46°; S2-N4-C5-C6 91°; O1-S2-C14-N15 167°, 9.50
4: O1-S2-N4-C5 179°; S2-N4-C5-C6 89°; O1-S2-C14-N15 129°, 10.25
5: O1-S2-N4-C5 -178°; S2-N4-C5-C6 -127°; O1-S2-C14-N15 74°, 22.63

O=S(=O)(N[C@@H]1C[C@H]2SCCCN[C@H]12)c1nnsn1:

1: O1-S2-N4-C5 44°; S2-N4-C5-C6 -99°; O1-S2-C14-N15 -128°; hydrogen bond N4-H···N12 2.16 Å, 0.00
2: O1-S2-N4-C5 -165°; S2-N4-C5-C6 -51°; O1-S2-C14-N15 -72°; hydrogen bond N4-H···N12 2.17 Å, 1.49
3: O1-S2-N4-C5 -174°; S2-N4-C5-C6 -77°; O1-S2-C14-N15 78°, 9.80
4: O1-S2-N4-C5 179°; S2-N4-C5-C6 -117°; O1-S2-C14-N15 -74°; hydrogen bond N4-H···N12 2.21 Å, 10.13
5: O1-S2-N4-C5 -163°; S2-N4-C5-C6 -68°; O1-S2-C14-N15 87°, 14.63

CP(C)c1cc(-c2ccncc2)on1:

1: C1-P2-C4-C5 -72°; C5-C6-C7-C8 -180°, 0.00
2: C1-P2-C4-C5 -63°; C5-C6-C7-C8 4°, 0.23
3: C1-P2-C4-C5 50°; C5-C6-C7-C8 0°, 5.17

CS(=O)(=O)c1cc(F)cc(CO)c1:

1: C1-S2-C5-C6 91°; C9-C10-C11-O12 33°; C10-C11-O12-H21 66°, 0.00
2: C1-S2-C5-C6 91°; C9-C10-C11-O12 -32°; C10-C11-O12-H21 -66°, 0.81
3: C1-S2-C5-C6 86°; C9-C10-C11-O12 -3°; C10-C11-O12-H21 180°, 1.15
4: C1-S2-C5-C6 -93°; C9-C10-C11-O12 138°; C10-C11-O12-H21 -64°, 2.51